**Geometry (calculated, isolated molecules, Å, at the energy minimum)**

43
C14H22N4O2S
C 2.8241 -0.9858 -1.7906
H 1.1756 -0.6066 -3.0111
C -2.3059 -0.0696 -1.8009
H 0.8128 -1.4775 -1.5115
C -2.7512 -0.2154 0.9676
C 1.4021 -0.6639 -1.9398
O 1.1554 0.5624 -1.3067
H -3.6390 0.1921 0.4897
C -0.0652 -1.3912 1.1207
N -1.1923 0.2503 -0.9062
C -1.4756 0.4916 0.5081
H 0.8137 2.9229 -1.6700
N -0.2879 0.0482 1.2566
H -1.8630 -0.5152 -2.6942
H 5.9692 -3.4955 3.2314
C -0.2144 0.4084 2.6651
H -0.2253 1.4851 2.7917
N 3.9436 -1.2589 -1.7068
H 4.5462 -2.0826 0.6271
H -3.6595 1.5770 -1.3596
H -2.9027 -0.8550 -1.3449
O 5.7395 -3.0789 2.3981
H 0.6109 2.4362 0.7860
H -0.9484 3.0171 -1.7703
H -2.8541 -0.0734 2.0417
H -0.4129 -1.7005 0.1368
C 3.9054 -2.3197 1.4714
N 4.3670 -2.8697 2.5333
H -4.0060 0.7113 -2.8653
H -0.6392 -1.9616 1.8649
C -0.1579 1.0465 -1.5557
C 1.3502 -1.7302 1.2632
H 0.7271 0.0204 3.0506
H -1.0287 -0.0201 3.2662
C -0.1172 2.5396 -1.2508
H -0.2070 3.9542 0.3753
S -1.7783 2.2726 0.8802
C 2.5163 -2.0174 1.3980
C -3.2106 1.0854 -2.2201
C -0.2109 2.8766 0.2229
H -2.7010 -1.2844 0.7654
H -0.3492 0.9356 -2.6295
H -2.6558 1.8393 -2.7781
SMILES: CCN1[C@H](OCC#N)CCS[C@]1(C)N(C)CC#C/C=N/O

36
C13H21NO
C -0.4563 0.8877 3.4665
H 0.7969 3.3392 1.3719
H 0.0307 1.5505 -1.8494
N 1.0881 -0.7003 1.4065
C 1.9237 1.4840 3.0540
H -0.2509 -0.1692 3.6301
H -1.4503 -0.1420 1.1516
H 2.0757 -0.6505 1.6168
C -0.9590 -2.1549 -2.2830
H -0.3583 1.4129 4.4179
H 0.2561 0.4533 -4.0547
C 0.5496 0.6360 1.1469
H -1.4649 -2.0964 -0.2029
H -1.2469 -3.1898 -2.3836
H 2.6632 1.8223 2.3241
C -0.4690 -1.4342 -3.3653
H 1.9584 2.1651 3.9050
C -0.6706 -3.2888 -4.8141
H 2.2126 0.4966 3.4126
H -1.4900 0.9929 3.1371
O -0.3031 -1.9384 -4.6182
H -0.4642 -3.5076 -5.8564
H -1.3003 1.4380 0.3854
C -0.2455 0.5093 -1.9619
H -1.7324 -3.4416 -4.6129
H 1.1785 1.1963 0.4373
H 0.2036 3.5274 3.0223
C -1.0835 -1.5269 -1.0412
C -0.1137 -0.0932 -3.1991
H 1.0041 -1.2625 0.5679
H -0.8921 2.9898 1.7574
C 0.5193 1.4704 2.4469
C -0.7317 -0.1967 -0.8546
H -0.0832 -3.9546 -4.1796
C 0.1305 2.9127 2.1244
C -0.8252 0.4633 0.4943
SMILES: COc1ccc(C[C@H](N)C(C)(C)C)cc1

25
C7H12N2O4
N -2.9262 0.5020 -0.9808
H -1.3466 -0.0149 1.3095
O -3.0976 -0.2854 -1.8968
C 0.0259 -0.3186 -1.0989
C 2.3386 -1.1948 0.7346
H -0.2737 1.2097 1.9828
O 2.9935 -0.6493 -0.1158
H 1.2735 0.9631 0.0881
H -0.6970 2.6773 0.0028
O -3.6785 0.6648 -0.0339
H 2.1622 -3.1901 1.4418
N -1.8087 1.3299 -1.0547
H -2.2270 2.2504 0.7675
H -0.6472 -1.1631 -0.9362
H -0.0494 1.6240 -2.0515
H 3.8294 -2.5691 1.3588
H -1.1072 0.4287 -2.7991
O 1.0671 -0.8555 1.0298
C 2.8021 -2.3250 1.6026
C -0.6473 0.7828 1.0524
H 2.7184 -2.0430 2.6497
C -1.3693 1.8525 0.2397
C 0.5007 0.2080 0.2455
C -0.7121 0.7812 -1.8545
H 0.8762 -0.6655 -1.6837
SMILES: CC(=O)OC1CCN([N+](=O)[O-])CC1

27
C10H10ClF3NOP
H 2.8433 -1.7902 0.7563
O -2.9542 -2.3417 0.2971
F -2.9040 1.5537 2.0678
C 0.3762 1.1604 -0.9529
C -1.3974 -0.5480 0.3587
C 3.1107 0.6203 -2.1211
H 1.0409 1.8398 -1.4647
H -3.1410 -2.0516 2.7744
N -2.4468 -1.4776 2.3298
C -0.1723 -1.0068 -0.1234
C -2.3568 -1.5391 0.9789
C -1.7148 0.8024 0.1813
H 3.1945 1.4329 -1.3986
H 4.1141 0.3277 -2.4302
P 2.3054 -0.8809 -1.4401
H -1.0929 2.6851 -0.6225
H 3.2848 -0.0697 0.6671
C -2.9921 1.3749 0.7341
H 4.2886 -1.2998 -0.1296
H 2.5823 0.9695 -3.0070
Cl 0.2291 -2.6732 0.1139
C -0.8334 1.6476 -0.4782
C 3.2677 -1.0144 0.1237
H -2.0630 -0.7024 2.8359
F -3.2706 2.5682 0.2078
F -4.0438 0.5867 0.5183
C 0.7456 -0.1736 -0.7771
SMILES: CP(C)c1ccc(C(F)(F)F)c(C(N)=O)c1Cl